**Reaction energies, calculated (isolated molecules, 298.15 K, ±0.9 kcal/mol)**

| reaction | reaction enthalpy (kcal/mol) | Gibbs energy of reaction (kcal/mol) |
| --- | --- | --- |
| NC(=O)c1cccc(C(=O)CC=O)c1 + water, O -> ammonia, N + O=CCC(=O)c1cccc(C(=O)O)c1 | 1.5 | 1.4 |
| NC(=O)c1cccc(C(=O)CC=O)c1 + methanol, CO -> COC(O)(CC=O)c1cccc(C(N)=O)c1 | -6.5 | 6.3 |
| NC(=O)c1cccc(C(=O)CC=O)c1 + methylamine, CN -> CN=C(CC=O)c1cccc(C(N)=O)c1 + water, O | 0.3 | 1.3 |
| NC(=O)c1cccc(C(=O)CC=O)c1 + methanol, CO -> COC(O)CC(=O)c1cccc(C(N)=O)c1 | -13.7 | -0.3 |
| NC(=O)c1cccc(C(=O)CC=O)c1 + water, O -> NC(=O)c1cccc(C(O)(O)CC=O)c1 | -5.6 | 6.3 |
| NC(=O)c1cccc(C(=O)CC=O)c1 + hydrogen, [H][H] -> NC(=O)c1cccc(C(=O)CCO)c1 | -20.1 | -11.1 |
| NC(=O)c1cccc(C(=O)CC=O)c1 + methylamine, CN -> CN=CCC(=O)c1cccc(C(N)=O)c1 + water, O | -6.7 | -5.1 |
| NC(=O)c1cccc(C(=O)CC=O)c1 + hydrogen, [H][H] -> NC(=O)c1cccc(C(O)CC=O)c1 | -15.4 | -6.4 |
| CC(=O)OC(N)C(=O)NCCc1ccccc1 + chlorine, ClCl -> CC(=O)OC(N)C(=O)NCCc1cccc(Cl)c1 + hydrogen chloride, Cl | -27.7 | -27.8 |
| CC(=O)OC(N)C(=O)NCCc1ccccc1 + nitric acid, O[N+](=O)[O-] -> CC(=O)OC(N)C(=O)NCCc1ccccc1[N+](=O)[O-] + water, O | -26.2 | -24.4 |
| CC(=O)OC(N)C(=O)NCCc1ccccc1 + methane, C -> CC(=O)OC(C)N + O=CNCCc1ccccc1 | 8.5 | 4.4 |
| CC(=O)OC(N)C(=O)NCCc1ccccc1 + water, O -> CC(=O)OC(N)C(=O)O + NCCc1ccccc1 | 12.5 | 10.1 |
| CC(=O)OC(N)C(=O)NCCc1ccccc1 + chlorine, ClCl -> CC(=O)OC(N)C(=O)NCCc1ccccc1Cl + hydrogen chloride, Cl | -27.9 | -26.8 |
| CC(=O)OC(N)C(=O)NCCc1ccccc1 + chlorine, ClCl -> CC(=O)OC(N)C(=O)NCC(Cl)c1ccccc1 + hydrogen chloride, Cl | -27.3 | -27.3 |
| CC(=O)OC(N)C(=O)NCCc1ccccc1 + water, O -> acetic acid, CC(=O)O + NC(O)C(=O)NCCc1ccccc1 | 1.4 | -1.0 |
| CC(=O)OC(N)C(=O)NCCc1ccccc1 + nitric acid, O[N+](=O)[O-] -> CC(=O)OC(N)C(=O)NCCc1ccc([N+](=O)[O-])cc1 + water, O | -31.4 | -29.7 |